# Calculated bonds broken and formed (isolated molecules, 298.15 K, bond dissociation enthalpies in kJ/mol, machine-learned potential, ±2 kJ/mol)

CCCC=NCCC + BrBr (bromine) -> CCCC=NCBr + CCBr (bromoethane); broken C-C in CCCC=NCCC 326.0, Br-Br in BrBr (bromine) 192.5; formed C-Br in CCCC=NCBr 244.7, C-Br in CCBr (bromoethane) 296.5; ΔH 518.5 - 541.2 = -22.7 kJ/mol